# Electron affinities of radicals (calculated, isolated molecules, 298.15 K, from a machine-learned potential, ±0.5 kcal/mol)

radical	anion	electron affinity (kcal/mol)
CC(=O)CC([NH])(O)CF	CC(=O)CC([NH-])(O)CF	45.8
[CH2]C(=O)CC(N)(O)CF	[CH2-]C(=O)CC(N)(O)CF	60.2
CC(=O)[CH]C(N)(O)CF	CC(=O)[CH-]C(N)(O)CF	60.3
CC(=O)CC(N)([O])CF	CC(=O)CC(N)([O-])CF	67.7